# Bond dissociation enthalpies of NC(=O)c1ccncc1Cc1ccccc1, calculated (gas phase, 298.15 K, ±3 kJ/mol)

bond  radicals formed                                    bond dissociation enthalpy (kJ/mol)
C-H   NC(=O)c1ccncc1Cc1cc[c]cc1 + [H] (hydrogen atom)    472
C-H   NC(=O)c1ccncc1Cc1[c]cccc1 + [H] (hydrogen atom)    471
C-H   NC(=O)c1[c]cncc1Cc1ccccc1 + [H] (hydrogen atom)    471
C-H   NC(=O)c1ccncc1Cc1c[c]ccc1 + [H] (hydrogen atom)    471
N-H   [NH]C(=O)c1ccncc1Cc1ccccc1 + [H] (hydrogen atom)   470
C-H   NC(=O)c1c[c]ncc1Cc1ccccc1 + [H] (hydrogen atom)    450
C-H   NC(=O)c1ccn[c]c1Cc1ccccc1 + [H] (hydrogen atom)    450
C-C   N[C]=O + [c]1ccncc1Cc1ccccc1                       417
C-N   [NH2] (amino radical) + O=[C]c1ccncc1Cc1ccccc1     416
C-C   [CH2]c1cnccc1C(N)=O + [c]1ccccc1 (phenyl radical)  386
C-C   NC(=O)c1[c]cncc1 + [CH2]c1ccccc1 (benzyl radical)  377
C-H   NC(=O)c1ccncc1[CH]c1ccccc1 + [H] (hydrogen atom)   357